Tautomers (calculated, gas phase, 298.15 K, ±0.017 eV)

{"tautomer_a": "OCC1CCC1=C(O)O", "tautomer_b": "O=C(O)C1CCC1CO", "delta_h_a_to_b_ev": -1.015, "delta_g_a_to_b_ev": -0.999}
{"tautomer_a": "OC(O)=C1CCC1S", "tautomer_b": "O=C(O)C1CCC1S", "delta_h_a_to_b_ev": -1.028, "delta_g_a_to_b_ev": -1.030}